## Enthalpies of homolysis, calculated (isolated molecules, 298.15 K, some bonds left out, ±0.5 kcal/mol)

### CCC(Cl)CF

| bond | radicals formed | enthalpy of homolysis (kcal/mol) |
| --- | --- | --- |
| C-F | [CH2]C(Cl)CC + [F] | 111.8 |
| C-H | [CH2]CC(Cl)CF + [H] | 102.1 |
| C-H | CCC(Cl)[CH]F + [H] | 99.5 |
| C-H | C[CH]C(Cl)CF + [H] | 98.3 |
| C-H | CC[C](Cl)CF + [H] | 97.1 |
| C-C | [CH3] + [CH2]C(Cl)CF | 91.2 |
| C-C | CC[CH]Cl + [CH2]F | 90.0 |
| C-C | [CH2]C + FC[CH]Cl | 89.0 |
| C-Cl | CC[CH]CF + [Cl] | 85.3 |

### OCC1CCC(c2ccccc2)C1

| bond | radicals formed | enthalpy of homolysis (kcal/mol) |
| --- | --- | --- |
| C-H | OCC1CCC(c2cc[c]cc2)C1 + [H] | 113.1 |
| C-H | OCC1CCC(c2c[c]ccc2)C1 + [H] | 112.3 |
| C-H | OCC1CCC(c2[c]cccc2)C1 + [H] | 112.2 |
| O-H | [O]CC1CCC(c2ccccc2)C1 + [H] | 104.8 |
| C-C | OCC1C[CH]CC1 + [c]1ccccc1 | 99.6 |
| C-H | OCC1[CH]CC(c2ccccc2)C1 + [H] | 97.1 |
| C-H | OCC1[CH]C(c2ccccc2)CC1 + [H] | 96.9 |
| C-H | OCC1C[CH]C(c2ccccc2)C1 + [H] | 96.7 |
| C-H | OC[C]1CCC(c2ccccc2)C1 + [H] | 96.5 |
| C-H | O[CH]C1CCC(c2ccccc2)C1 + [H] | 95.1 |
| C-O | [OH] + [CH2]C1CCC(c2ccccc2)C1 | 94.4 |
| C-H | OCC1CC[C](c2ccccc2)C1 + [H] | 83.7 |
| C-C | [CH2]O + [CH]1CCC(c2ccccc2)C1 | 83.5 |

### CC(C)(C)C#CC1CCCCS1

| bond | radicals formed | enthalpy of homolysis (kcal/mol) |
| --- | --- | --- |
| C-C | C[C](C)C + [C]#CC1CCCCS1 | 120.4 |
| C-C | [C]#CC(C)(C)C + [CH]1CCCCS1 | 116.4 |
| C-H | [CH2]C(C)(C)C#CC1CCCCS1 + [H] | 102.8 |
| C-H | CC(C)(C)C#CC1C[CH]CCS1 + [H] | 99.0 |
| C-H | CC(C)(C)C#CC1[CH]CCCS1 + [H] | 98.7 |
| C-H | CC(C)(C)C#CC1CC[CH]CS1 + [H] | 97.6 |
| C-H | CC(C)(C)C#C[C]1CCCCS1 + [H] | 83.2 |
| C-C | [CH3] + C[C](C)C#CC1CCCCS1 | 76.8 |

### C#CCN=CCC(=O)O

| bond | radicals formed | enthalpy of homolysis (kcal/mol) |
| --- | --- | --- |
| C-H | [C]#CCN=CCC(=O)O + [H] | 133.9 |
| C-C | [C]#C + [CH2]N=CCC(=O)O | 111.3 |
| O-H | C#CCN=CCC([O])=O + [H] | 111.1 |
| C-O | C#CCN=CC[C]=O + [OH] | 110.0 |
| C-H | C#CCN=[C]CC(=O)O + [H] | 98.9 |
| C-C | [CH]=NCC#C + [CH2]C(=O)O | 86.8 |
| C-H | C#CCN=C[CH]C(=O)O + [H] | 86.7 |
| C-C | C#CCN=C[CH2] + O=[C]O | 81.7 |
| C-H | C#C[CH]N=CCC(=O)O + [H] | 80.5 |
| C-N | C#C[CH2] + [N]=CCC(=O)O | 62.9 |